Dissociation curves (computed, gas phase, molecules kept rigid in the shapes that they have in contact, zero with the same shapes far apart, from a machine-learned potential, ±0.004 eV)

O=CCCCBr and formamide (NC=O), C···O:

| distance (Å) | interaction energy (eV) |
| --- | --- |
| 2.41 | -0.255 |
| 2.61 | -0.382 |
| 2.81 | -0.413 |
| 3.01 | -0.395 |
| 3.21 | -0.356 |
| 3.51 | -0.289 |
| 3.81 | -0.228 |
| 4.31 | -0.152 |
| 4.81 | -0.104 |
| 5.81 | -0.052 |
| 6.81 | -0.029 |
| 8.81 | -0.012 |

C#CO and dimethyl ether (COC), H···O:

| distance (Å) | interaction energy (eV) |
| --- | --- |
| 1.28 | -0.083 |
| 1.48 | -0.435 |
| 1.68 | -0.507 |
| 1.88 | -0.470 |
| 2.08 | -0.400 |
| 2.38 | -0.292 |
| 2.68 | -0.208 |
| 3.18 | -0.120 |
| 3.68 | -0.073 |
| 4.68 | -0.031 |
| 5.68 | -0.015 |
| 7.68 | -0.006 |

C=C[C@@H](N)C=O and acetylene (C#C), N···C:

| distance (Å) | interaction energy (eV) |
| --- | --- |
| 2.86 | -0.073 |
| 3.06 | -0.159 |
| 3.26 | -0.179 |
| 3.46 | -0.169 |
| 3.66 | -0.148 |
| 3.96 | -0.113 |
| 4.26 | -0.084 |
| 4.76 | -0.051 |
| 5.26 | -0.031 |
| 6.26 | -0.013 |
| 7.26 | -0.006 |
| 9.26 | -0.002 |

ON1CC1 and c1cnc[nH]1, H···N:

| distance (Å) | interaction energy (eV) |
| --- | --- |
| 1.46 | -0.116 |
| 1.66 | -0.380 |
| 1.86 | -0.436 |
| 2.06 | -0.407 |
| 2.26 | -0.349 |
| 2.56 | -0.258 |
| 2.86 | -0.184 |
| 3.36 | -0.104 |
| 3.86 | -0.061 |
| 4.86 | -0.023 |
| 5.86 | -0.009 |
| 7.86 | -0.002 |

F/C=C/Br and ethylene (C=C), Br···H:

| distance (Å) | interaction energy (eV) |
| --- | --- |
| 2.74 | -0.033 |
| 2.94 | -0.073 |
| 3.14 | -0.081 |
| 3.34 | -0.076 |
| 3.54 | -0.066 |
| 3.84 | -0.050 |
| 4.14 | -0.036 |
| 4.64 | -0.021 |
| 5.14 | -0.012 |
| 6.14 | -0.004 |
| 7.14 | -0.002 |
| 9.14 | -0.001 |

cyanide ([C-]#N) and methanethiol (CS), N···S:

| distance (Å) | interaction energy (eV) |
| --- | --- |
| 2.84 | -0.386 |
| 3.04 | -0.552 |
| 3.24 | -0.592 |
| 3.44 | -0.569 |
| 3.64 | -0.519 |
| 3.94 | -0.433 |
| 4.24 | -0.354 |
| 4.74 | -0.253 |
| 5.24 | -0.186 |
| 6.24 | -0.108 |
| 7.24 | -0.069 |
| 9.24 | -0.037 |